Computed reaction thermochemistry (isolated molecules, 298.15 K, machine-learned potential, ±0.7 kcal/mol)

| reaction | type | heat of reaction (kcal/mol) | Gibbs energy of reaction (kcal/mol) | log10 K |
| --- | --- | --- | --- | --- |
| NC(CO)C(=O)OC[N+](=O)[O-] = NC(C=O)C(=O)OC[N+](=O)[O-] + hydrogen ([H][H]) | loss of hydrogen from the alcohol | 21.2 | 12.2 | -8.9 |
| NC(CO)C(=O)OC[N+](=O)[O-] + water (O) = NC(CO)C(=O)O + O=[N+]([O-])CO | hydrolysis of the C(=O)-O bond | -0.3 | -1.7 | 1.3 |
| NC(CO)C(=O)OC[N+](=O)[O-] + chlorine (ClCl) = NC(Cl)(CO)C(=O)OC[N+](=O)[O-] + hydrogen chloride (Cl) | chlorination of a saturated carbon | -30.9 | -29.9 | 21.9 |
| NC(CO)C(=O)OC[N+](=O)[O-] + methane (C) = CC(N)CO + O=COC[N+](=O)[O-] | exchange of groups with methane | 9.5 | 7.4 | -5.4 |